Enthalpies of homolysis (calculated, gas phase, 298.15 K, some bonds left out, machine-learned potential, ±2 kJ/mol)

**Cc1nnc(B(O)O)n1B(O)O**

bond: radicals formed; enthalpy of homolysis (kJ/mol)
B-O: Cc1nnc(B(O)O)n1[B]O + hydroxyl radical, [OH]; 645.0
B-O: Cc1nnc([B]O)n1B(O)O + hydroxyl radical, [OH]; 639.8
C-B: Cc1nn[c]n1B(O)O + O[B]O; 549.2
O-H: Cc1nnc(B(O)O)n1B([O])O + hydrogen atom, [H]; 522.5
O-H: Cc1nnc(B([O])O)n1B(O)O + hydrogen atom, [H]; 506.0
C-C: methyl radical, [CH3] + OB(O)c1nn[c]n1B(O)O; 470.3
C-H: [CH2]c1nnc(B(O)O)n1B(O)O + hydrogen atom, [H]; 386.3

**Cc1nnc(Br)n1C(N)=O**

C-C: methyl radical, [CH3] + NC(=O)n1[c]nnc1Br; 470.9
N-H: Cc1nnc(Br)n1C([NH])=O + hydrogen atom, [H]; 469.3
C-N: Cc1nnc(Br)n1[C]=O + amino radical, [NH2]; 418.6
C-H: [CH2]c1nnc(Br)n1C(N)=O + hydrogen atom, [H]; 387.4
C-Br: Cc1nn[c]n1C(N)=O + bromine atom, [Br]; 335.4
C-N: CC1=NN=C(Br)[N]1 + N[C]=O; 334.7

**Cc1nnc(C#N)s1**

C-C: Cc1nn[c]s1 + [C]#N; 536.1
C-C: methyl radical, [CH3] + N#Cc1nn[c]s1; 455.2
C-H: [CH2]c1nnc(C#N)s1 + hydrogen atom, [H]; 381.4

**Cc1nnc(C(F)(F)F)c2cccnc12**

C-F: Cc1nnc([C](F)F)c2cccnc12 + fluorine atom, [F]; 494.3
C-H: Cc1nnc(C(F)(F)F)c2c[c]cnc12 + hydrogen atom, [H]; 476.1
C-H: Cc1nnc(C(F)(F)F)c2[c]ccnc12 + hydrogen atom, [H]; 475.1
C-H: Cc1nnc(C(F)(F)F)c2cc[c]nc12 + hydrogen atom, [H]; 448.4
C-C: methyl radical, [CH3] + FC(F)(F)c1nn[c]c2ncccc12; 434.8
C-C: Cc1nn[c]c2cccnc12 + F[C](F)F; 424.3
C-H: [CH2]c1nnc(C(F)(F)F)c2cccnc12 + hydrogen atom, [H]; 381.3